Bond strengths (calculated, isolated molecules, 298.15 K, from a machine-learned potential, ±0.5 kcal/mol)

C#CCCC(C)NC(C)=O:

| bond | radicals formed | bond dissociation enthalpy (kcal/mol) |
| --- | --- | --- |
| C-C | [C]#C + [CH2]CC(C)NC(C)=O | 125.2 |
| C-C | C#C[CH2] + [CH2]C(C)NC(C)=O | 79.3 |
| C-C | C#CC[CH2] + C[CH]NC(C)=O | 84.5 |
| C-C | C#CCC[CH]NC(C)=O + [CH3] | 82.9 |
| C-N | C#CCC[CH]C + CC([NH])=O | 96.0 |
| C-N | C#CCCC(C)[NH] + C[C]=O | 96.1 |
| C-C | C#CCCC(C)N[C]=O + [CH3] | 87.8 |
| C-H | [C]#CCCC(C)NC(C)=O + [H] | 133.1 |
| C-H | C#C[CH]CC(C)NC(C)=O + [H] | 88.6 |
| C-H | C#CC[CH]C(C)NC(C)=O + [H] | 100.1 |
| C-H | C#CCC[C](C)NC(C)=O + [H] | 94.2 |
| C-H | C#CCCC([CH2])NC(C)=O + [H] | 102.5 |
| N-H | C#CCCC(C)[N]C(C)=O + [H] | 106.9 |
| C-H | C#CCCC(C)NC([CH2])=O + [H] | 98.7 |

NC(=O)CCC(Br)Cc1ccccc1:

| bond | radicals formed | bond dissociation enthalpy (kcal/mol) |
| --- | --- | --- |
| C-N | [NH2] + O=[C]CCC(Br)Cc1ccccc1 | 99.5 |
| C-C | N[C]=O + [CH2]CC(Br)Cc1ccccc1 | 88.7 |
| C-C | [CH2]C(N)=O + [CH2]C(Br)Cc1ccccc1 | 86.2 |
| C-C | [CH2]CC(N)=O + Br[CH]Cc1ccccc1 | 91.4 |
| C-Br | NC(=O)CC[CH]Cc1ccccc1 + [Br] | 71.4 |
| C-C | NC(=O)CC[CH]Br + [CH2]c1ccccc1 | 78.2 |
| C-C | [CH2]C(Br)CCC(N)=O + [c]1ccccc1 | 101.1 |
| N-H | [NH]C(=O)CCC(Br)Cc1ccccc1 + [H] | 112.7 |
| C-H | NC(=O)[CH]CC(Br)Cc1ccccc1 + [H] | 95.1 |
| C-H | NC(=O)C[CH]C(Br)Cc1ccccc1 + [H] | 98.2 |
| C-H | NC(=O)CC[C](Br)Cc1ccccc1 + [H] | 97.8 |
| C-H | NC(=O)CCC(Br)[CH]c1ccccc1 + [H] | 87.1 |
| C-H | NC(=O)CCC(Br)Cc1[c]cccc1 + [H] | 112.7 |
| C-H | NC(=O)CCC(Br)Cc1c[c]ccc1 + [H] | 112.6 |
| C-H | NC(=O)CCC(Br)Cc1cc[c]cc1 + [H] | 112.8 |

COCCC(=O)SCC1CC1:

| bond | radicals formed | bond dissociation enthalpy (kcal/mol) |
| --- | --- | --- |
| C-O | [CH3] + [O]CCC(=O)SCC1CC1 | 84.2 |
| C-O | C[O] + [CH2]CC(=O)SCC1CC1 | 85.8 |
| C-C | [CH2]OC + [CH2]C(=O)SCC1CC1 | 81.8 |
| C-C | [CH2]COC + O=[C]SCC1CC1 | 83.3 |
| C-S | COCC[C]=O + [S]CC1CC1 | 76.5 |
| C-S | COCCC(=O)[S] + [CH2]C1CC1 | 75.4 |
| C-C | [CH2]SC(=O)CCOC + [CH]1CC1 | 93.2 |
| C-H | [CH2]OCCC(=O)SCC1CC1 + [H] | 96.5 |
| C-H | CO[CH]CC(=O)SCC1CC1 + [H] | 95.5 |
| C-H | COC[CH]C(=O)SCC1CC1 + [H] | 94.4 |
| C-H | COCCC(=O)S[CH]C1CC1 + [H] | 93.3 |
| C-H | COCCC(=O)SC[C]1CC1 + [H] | 107.3 |
| C-H | COCCC(=O)SCC1[CH]C1 + [H] | 108.8 |

C=CCNC(=O)CC(=O)OC:

| bond | radicals formed | bond dissociation enthalpy (kcal/mol) |
| --- | --- | --- |
| C-C | [CH]=C + [CH2]NC(=O)CC(=O)OC | 93.2 |
| C-N | [CH2]C=C + COC(=O)CC([NH])=O | 83.5 |
| C-N | C=CC[NH] + COC(=O)C[C]=O | 100.1 |
| C-C | C=CCN[C]=O + [CH2]C(=O)OC | 84.5 |
| C-C | [CH2]C(=O)NCC=C + CO[C]=O | 90.9 |
| C-O | C=CCNC(=O)C[C]=O + C[O] | 101.5 |
| C-O | C=CCNC(=O)CC([O])=O + [CH3] | 89.8 |
| C-H | [CH]=CCNC(=O)CC(=O)OC + [H] | 111.1 |
| C-H | C=[C]CNC(=O)CC(=O)OC + [H] | 109.0 |
| C-H | C=C[CH]NC(=O)CC(=O)OC + [H] | 78.9 |
| N-H | C=CC[N]C(=O)CC(=O)OC + [H] | 109.1 |
| C-H | C=CCNC(=O)[CH]C(=O)OC + [H] | 92.8 |
| C-H | [CH2]OC(=O)CC(=O)NCC=C + [H] | 99.9 |

CC(=O)CC1=CCCC1C1CO1:

| bond | radicals formed | bond dissociation enthalpy (kcal/mol) |
| --- | --- | --- |
| C-C | [CH3] + O=[C]CC1=CCCC1C1CO1 | 85.3 |
| C-C | C[C]=O + [CH2]C1=CCCC1C1CO1 | 70.8 |
| C-C | [CH2]C(C)=O + [C]1=CCCC1C1CO1 | 101.8 |
| C-C | CC(=O)CC1=CCC[CH]1 + [CH]1CO1 | 83.6 |
| C-H | [CH2]C(=O)CC1=CCCC1C1CO1 + [H] | 97.5 |
| C-H | CC(=O)[CH]C1=CCCC1C1CO1 + [H] | 82.9 |
| C-H | CC(=O)CC1=[C]CCC1C1CO1 + [H] | 114.0 |
| C-H | CC(=O)CC1=C[CH]CC1C1CO1 + [H] | 84.9 |
| C-H | CC(=O)CC1=CC[CH]C1C1CO1 + [H] | 97.5 |
| C-H | CC(=O)CC1=CCC[C]1C1CO1 + [H] | 85.0 |
| C-H | CC(=O)CC1=CCCC1[C]1CO1 + [H] | 102.9 |
| C-H | CC(=O)CC1=CCCC1C1[CH]O1 + [H] | 104.2 |

CCC(Cl)[N+](=O)[O-]:

| bond | radicals formed | bond dissociation enthalpy (kcal/mol) |
| --- | --- | --- |
| C-C | [CH3] + [CH2]C(Cl)[N+](=O)[O-] | 91.7 |
| C-C | [CH2]C + O=[N+]([O-])[CH]Cl | 87.3 |
| C-Cl | CC[CH][N+](=O)[O-] + [Cl] | 77.0 |
| C-H | [CH2]CC(Cl)[N+](=O)[O-] + [H] | 102.4 |
| C-H | C[CH]C(Cl)[N+](=O)[O-] + [H] | 99.6 |
| C-H | CC[C](Cl)[N+](=O)[O-] + [H] | 93.4 |
| C-N | CC[CH]Cl + O=[N+][O-] | 55.3 |